Geometry, calculated (gas phase, Å, at the energy minimum):

20
C7H10N2O
H 1.266 0.187 -2.573
C -0.177 -0.720 -0.479
H 1.830 1.889 0.660
O -2.131 -1.911 0.083
C -2.217 0.454 0.301
N -0.708 -1.045 2.989
H -2.858 -2.035 0.701
C 1.212 1.001 0.793
C -1.392 -0.769 0.458
H 0.461 1.236 1.546
C -0.991 -0.889 1.879
H 0.479 -1.542 -0.186
H 1.846 0.205 1.188
H 2.402 -0.319 -1.320
C 1.686 0.454 -1.603
H -0.580 -0.956 -1.465
N -2.867 1.397 0.151
C 0.599 0.593 -0.542
H -0.090 1.378 -0.863
H 2.232 1.389 -1.715
SMILES: CC(C)CC(O)(C#N)C#N

21
C7H11NO2
H -2.329 -1.769 -0.163
C -1.404 -1.920 -0.719
O -0.214 2.837 2.307
C -0.339 -0.120 0.607
H -1.662 -2.283 -1.713
H 0.611 1.100 2.933
C 0.272 1.753 2.116
H 0.453 -1.314 -2.566
H -1.182 0.120 -1.329
H 0.198 -0.873 1.191
H -1.306 0.043 1.091
N 3.033 0.838 0.467
C 1.889 0.999 0.517
C 0.691 -0.868 -1.602
C -0.589 -0.635 -0.810
H -0.253 2.940 0.285
H 1.231 0.058 -1.792
H -0.831 -2.702 -0.217
H 1.362 -1.548 -1.074
C 0.431 1.207 0.693
O -0.061 2.137 -0.222
SMILES: CC(C)C[C@](O)(C#N)C=O

29
C12H14FNO
H -1.459 1.739 -1.331
F 1.433 -3.870 2.475
H 2.191 -1.458 2.988
H -0.679 -3.911 0.999
H 1.361 0.534 -3.488
C 0.659 -0.396 1.892
N -0.481 2.904 1.759
C -0.958 -1.781 0.771
O -2.608 0.568 0.677
H -0.256 -0.170 -3.413
C -0.999 0.804 -1.003
C -0.772 1.936 1.199
C 0.427 0.699 -1.540
C 0.365 0.655 -3.064
H 0.894 2.805 -1.336
H -2.800 0.514 1.618
H 1.521 1.825 -0.016
C 1.335 1.838 -1.088
C -0.474 -0.511 1.094
C 0.812 -2.771 2.022
H -0.055 1.583 -3.456
C -0.317 -2.921 1.235
C 1.314 -1.531 2.363
H 0.853 -0.245 -1.189
C -1.199 0.693 0.515
H 1.036 0.581 2.162
H -1.597 -0.009 -1.420
H 2.299 1.768 -1.591
H -1.847 -1.874 0.165
SMILES: CC(C)C[C@](O)(C#N)c1ccc(F)cc1

26
C10H13NOS
O -1.637 0.440 2.103
H -1.422 -1.738 0.712
H 1.511 -2.973 -1.290
H 0.114 -3.497 -0.352
H 1.009 1.272 2.399
H -1.952 1.334 2.268
C -0.087 1.434 0.552
N -3.198 0.797 -0.840
H -0.934 -0.326 -2.152
H 1.947 3.867 -0.955
H 2.665 3.098 1.454
C -2.287 0.604 -0.153
C 1.811 2.716 0.917
H 1.497 -2.763 0.463
C 0.242 -1.353 -0.617
C 1.461 3.131 -0.337
H 1.043 -0.611 -0.686
H 0.038 -1.172 1.515
S 0.049 2.347 -0.896
C -0.565 -1.320 -1.910
C 0.882 -2.726 -0.436
C -0.585 -1.040 0.628
H -1.427 -1.987 -1.842
C -1.148 0.382 0.771
C 0.921 1.735 1.428
H 0.054 -1.654 -2.743
SMILES: CC(C)C[C@](O)(C#N)c1cccs1

10
C3H4BrNO
Br -1.730 -0.448 -1.310
C -0.194 1.474 -0.053
C 0.931 -0.713 -0.303
O -0.755 -0.381 1.296
H -1.551 0.099 1.542
H 1.684 -0.450 0.437
H 0.744 -1.783 -0.268
C -0.349 0.012 0.037
H 1.276 -0.431 -1.293
N -0.056 2.622 -0.086
SMILES: C[C@](O)(Br)C#N

14
C3H6BNO3
C -1.637 -0.439 0.331
B 0.831 -0.916 0.162
H 1.863 -1.700 1.600
N -2.647 -0.839 0.730
C -0.115 1.479 0.382
H 1.150 -1.308 -1.685
H -0.043 1.427 1.466
O 1.510 -1.541 -0.823
H -1.155 0.682 -1.900
H -0.928 2.155 0.117
O 1.144 -1.078 1.467
C -0.367 0.088 -0.199
H 0.818 1.872 -0.019
O -0.425 0.120 -1.627
SMILES: C[C@](O)(C#N)B(O)O